**Electron affinities of radicals (calculated, isolated molecules, 298.15 K, ±0.017 eV)**

radical	anion	electron affinity (eV)
CC(N)C[S]	CC(N)C[S-]	2.198